Computed bond lengths and angles of NCSCBr (gas phase, atoms numbered as in the SMILES, hydrogens last):

bond	length (Å)
N1-C2	1.436
C2-S3	1.835
S3-C4	1.772
C4-Br5	1.971
N1-H6	1.011
N1-H7	1.011
C2-H8	1.089
C2-H9	1.088
C4-H10	1.085
C4-H11	1.084

angle	value (degrees)
N1-C2-S3	117.9
C2-S3-C4	100.6
S3-C4-Br5	116.0